Bonds broken and formed, calculated (isolated molecules, 298.15 K, bond dissociation enthalpies in kJ/mol, ±3 kJ/mol):

CCc1c(S)nc(F)c(C)c1NC(C)=O + hydrogen, [H][H] -> acetaldehyde, CC=O + CCc1c(S)nc(F)c(C)c1N
Broken: C-N in CCc1c(S)nc(F)c(C)c1NC(C)=O 349.9, H-H in hydrogen, [H][H] 435.4
Formed: C-H in acetaldehyde, CC=O 372.9, N-H in CCc1c(S)nc(F)c(C)c1N 400.6
ΔH = 785.3 - 773.5 = 11.8 kJ/mol